**Isomers, computed (gas phase, 298.15 K)**

C8H9BN2O3S (±0.7 kcal/mol):

| isomer | relative enthalpy (kcal/mol) |
| --- | --- |
| C[C@@H](OB(O)c1ccoc1)c1cnsn1 | 25.7 |
| Nc1c(CB(O)O)ncc2cc(S)oc12 | 0.0 |

C16H18N2OS (±0.3 kcal/mol):

| isomer | relative enthalpy (kcal/mol) |
| --- | --- |
| O=C[C@@H]1CCC[C@@H](CSc2cnnc3ccccc23)C1 | 0.5 |
| O=C[C@@H]1CCC[C@H](CSc2cnnc3ccccc23)C1 | 0.0 |

C5H11NO2 (±0.4 kcal/mol):

| isomer | relative enthalpy (kcal/mol) |
| --- | --- |
| COC/C=N/CCO | 31.8 |
| CC(=O)C[C@@H](O)CN | 0.0 |